Calculated conformers (gas phase, atoms numbered as in the SMILES, hydrogens last, from a machine-learned potential, ±0.4 kJ/mol)

c1ccc2c(O[C@@]34CCCC[C@@H]3CCC4)cccc2c1:

conformer: shape, relative energy (kJ/mol)
- 1: C4-C5-O6-C7 -155°; C5-O6-C7-C8 55°; O6 on C7 axial; C15 on C7 equatorial; C13 on C12 axial, 0.0
- 2: C4-C5-O6-C7 -99°; C5-O6-C7-C8 169°; O6 on C7 axial; C15 on C7 equatorial; C13 on C12 axial, 4.0
- 3: C4-C5-O6-C7 104°; C5-O6-C7-C8 78°; O6 on C7 axial; C15 on C7 equatorial; C13 on C12 axial, 6.2
- 4: C4-C5-O6-C7 167°; C5-O6-C7-C8 -176°; O6 on C7 axial; C15 on C7 equatorial; C13 on C12 axial, 6.3
- 5: C4-C5-O6-C7 165°; C5-O6-C7-C8 76°, 14.3

c1ccc2c(O[C@@]34CCCC[C@H]3CCC4)cccc2c1:

- 1: C4-C5-O6-C7 -176°; C5-O6-C7-C8 64°; O6 on C7 axial; C15 on C7 equatorial; C13 on C12 equatorial, 0.0
- 2: C4-C5-O6-C7 176°; C5-O6-C7-C8 69°, 20.9

c1ccc2c(O[C@@H]3CC[C@@H]4NCCCCC[C@H]43)cccc2c1:

- 1: C4-C5-O6-C7 -176°; C5-O6-C7-C8 -75°, 0.0
- 2: C4-C5-O6-C7 -176°; C5-O6-C7-C8 -82°, 0.8
- 3: C4-C5-O6-C7 -179°; C5-O6-C7-C8 -78°, 1.0
- 4: C4-C5-O6-C7 176°; C5-O6-C7-C8 -146°, 8.8

c1ccc2c(O[C@@H]3CC[C@H]4NCCCCC[C@@H]43)cccc2c1:

- 1: C4-C5-O6-C7 -176°; C5-O6-C7-C8 -77°, 0.0
- 2: C4-C5-O6-C7 -180°; C5-O6-C7-C8 -76°, 4.4
- 3: C4-C5-O6-C7 177°; C5-O6-C7-C8 -76°, 6.1
- 4: C4-C5-O6-C7 -179°; C5-O6-C7-C8 -80°, 6.1
- 5: C4-C5-O6-C7 178°; C5-O6-C7-C8 -165°, 6.6

c1ccc2c(O[C@@H]3CC[C@H]4NCCCCC[C@H]43)cccc2c1:

- 1: C4-C5-O6-C7 177°; C5-O6-C7-C8 -77°, 0.0
- 2: C4-C5-O6-C7 -175°; C5-O6-C7-C8 -77°, 4.7
- 3: C4-C5-O6-C7 179°; C5-O6-C7-C8 -169°, 7.2
- 4: C4-C5-O6-C7 -80°; C5-O6-C7-C8 -79°, 10.4
- 5: C4-C5-O6-C7 177°; C5-O6-C7-C8 -144°, 14.3

c1ccc2c(O[C@@H]3CNC[C@H]4CC[C@@H]43)cncc2c1:

- 1: C4-C5-O6-C7 177°; C5-O6-C7-C8 -165°, 0.0
- 2: C4-C5-O6-C7 178°; C5-O6-C7-C8 -73°, 5.1
- 3: C4-C5-O6-C7 175°; C5-O6-C7-C8 -71°, 5.2
- 4: C4-C5-O6-C7 179°; C5-O6-C7-C8 -73°, 6.8